## Bond lengths and angles, computed (isolated molecules, atoms numbered as in the SMILES, hydrogens last)

### O=C(COC(F)(F)F)OCF

| bond | length (Å) |
| --- | --- |
| O1=C2 | 1.191 |
| C2-C3 | 1.512 |
| C3-O4 | 1.415 |
| O4-C5 | 1.343 |
| C5-F6 | 1.339 |
| C5-F7 | 1.335 |
| C5-F8 | 1.315 |
| C2-O9 | 1.360 |
| O9-C10 | 1.403 |
| C10-F11 | 1.363 |

| angle | value (degrees) |
| --- | --- |
| O1-C2-C3 | 126.6 |
| O1-C2-O9 | 125.3 |
| C3-C2-O9 | 108.1 |
| C2-C3-O4 | 111.5 |
| C3-O4-C5 | 114.8 |
| O4-C5-F6 | 111.8 |
| O4-C5-F7 | 112.6 |
| O4-C5-F8 | 108.4 |
| F6-C5-F7 | 106.4 |
| F6-C5-F8 | 108.5 |
| F7-C5-F8 | 109.1 |
| C2-O9-C10 | 115.5 |
| O9-C10-F11 | 108.9 |

### CN[C@@]1(NO)S[C@H](Br)C[C@@H]1C(=O)OC

| bond | length (Å) |
| --- | --- |
| C1-N2 | 1.456 |
| N2-C3 | 1.428 |
| C3-N4 | 1.456 |
| N4-O5 | 1.433 |
| C3-S6 | 1.866 |
| S6-C7 | 1.805 |
| C7-Br8 | 1.958 |
| C7-C9 | 1.531 |
| C9-C10 | 1.524 |
| C10-C11 | 1.510 |
| C11=O12 | 1.206 |
| C11-O13 | 1.338 |
| O13-C14 | 1.435 |
| C10-C3 | 1.536 |

| angle | value (degrees) |
| --- | --- |
| C1-N2-C3 | 118.2 |
| N2-C3-N4 | 110.9 |
| N2-C3-S6 | 115.0 |
| N2-C3-C10 | 112.8 |
| N4-C3-S6 | 106.3 |
| N4-C3-C10 | 109.5 |
| S6-C3-C10 | 101.8 |
| C3-N4-O5 | 107.6 |
| C3-S6-C7 | 93.2 |
| S6-C7-Br8 | 112.9 |
| S6-C7-C9 | 108.8 |
| Br8-C7-C9 | 110.5 |
| C7-C9-C10 | 106.4 |
| C9-C10-C11 | 113.6 |

### CN[C@@]1(NO)S[C@H](Br)C[C@H]1C(=O)OC

| bond | length (Å) |
| --- | --- |
| C1-N2 | 1.459 |
| N2-C3 | 1.439 |
| C3-N4 | 1.459 |
| N4-O5 | 1.437 |
| C3-S6 | 1.865 |
| S6-C7 | 1.787 |
| C7-Br8 | 1.977 |
| C7-C9 | 1.519 |
| C9-C10 | 1.518 |
| C10-C11 | 1.508 |
| C11=O12 | 1.204 |
| C11-O13 | 1.341 |
| O13-C14 | 1.434 |
| C10-C3 | 1.546 |

| angle | value (degrees) |
| --- | --- |
| C1-N2-C3 | 118.4 |
| N2-C3-N4 | 109.5 |
| N2-C3-S6 | 114.0 |
| N2-C3-C10 | 113.7 |
| N4-C3-S6 | 107.6 |
| N4-C3-C10 | 107.0 |
| S6-C3-C10 | 104.6 |
| C3-N4-O5 | 107.6 |
| C3-S6-C7 | 94.7 |
| S6-C7-Br8 | 113.1 |
| S6-C7-C9 | 106.7 |
| Br8-C7-C9 | 109.9 |
| C7-C9-C10 | 105.7 |
| C9-C10-C11 | 113.8 |

### COc1ccc(F)c(OC(F)(F)F)c1NC(=O)c1ccccn1

| bond | length (Å) |
| --- | --- |
| C1-O2 | 1.416 |
| O2-C3 | 1.358 |
| C3:C4 | 1.387 |
| C4:C5 | 1.394 |
| C5:C6 | 1.376 |
| C6-F7 | 1.335 |
| C6:C8 | 1.392 |
| C8-O9 | 1.384 |
| O9-C10 | 1.352 |
| C10-F11 | 1.331 |
| C10-F12 | 1.334 |
| C10-F13 | 1.318 |
| C8:C14 | 1.390 |
| C14-N15 | 1.397 |
| N15-C16 | 1.365 |
| C16=O17 | 1.214 |
| C16-C18 | 1.504 |
| C18:C19 | 1.389 |
| C19:C20 | 1.387 |
| C20:C21 | 1.389 |
| C21:C22 | 1.390 |
| C22:N23 | 1.333 |
| C14:C3 | 1.405 |
| N23:C18 | 1.336 |

| angle | value (degrees) |
| --- | --- |
| C1-O2-C3 | 116.7 |
| O2-C3-C4 | 125.0 |
| O2-C3-C14 | 114.7 |
| C4-C3-C14 | 120.3 |
| C3-C4-C5 | 120.1 |
| C4-C5-C6 | 119.5 |
| C5-C6-F7 | 120.1 |
| C5-C6-C8 | 121.0 |
| F7-C6-C8 | 118.9 |
| C6-C8-O9 | 119.4 |
| C6-C8-C14 | 120.0 |
| O9-C8-C14 | 120.6 |
| C8-O9-C10 | 115.7 |
| O9-C10-F11 | 112.8 |